## Computed bond strengths (isolated molecules, 298.15 K, some bonds left out, machine-learned potential, ±2 kJ/mol)

### CN(C)c1nc(S)cs1

| bond | radicals formed | bond dissociation enthalpy (kJ/mol) |
| --- | --- | --- |
| C-H | CN(C)c1nc(S)[c]s1 + hydrogen atom, [H] | 477.6 |
| C-H | [CH2]N(C)c1nc(S)cs1 + hydrogen atom, [H] | 383.5 |
| C-S | CN(C)c1n[c]cs1 + sulfanyl radical, [SH] | 373.5 |
| S-H | CN(C)c1nc([S])cs1 + hydrogen atom, [H] | 324.8 |
| C-N | methyl radical, [CH3] + C[N]c1nc(S)cs1 | 286.7 |

### CN(C)c1nc([N+](=O)[O-])cs1

| bond | radicals formed | bond dissociation enthalpy (kJ/mol) |
| --- | --- | --- |
| C-H | CN(C)c1nc([N+](=O)[O-])[c]s1 + hydrogen atom, [H] | 505.4 |
| C-N | C[N]C + O=[N+]([O-])c1cs[c]n1 | 431.0 |
| C-H | [CH2]N(C)c1nc([N+](=O)[O-])cs1 + hydrogen atom, [H] | 383.2 |
| C-N | methyl radical, [CH3] + C[N]c1nc([N+](=O)[O-])cs1 | 303.2 |
| C-N | CN(C)c1n[c]cs1 + O=[N+][O-] | 302.5 |

### COC(=O)c1csc(C(=O)OC)n1

| bond | radicals formed | bond dissociation enthalpy (kJ/mol) |
| --- | --- | --- |
| C-H | COC(=O)c1[c]sc(C(=O)OC)n1 + hydrogen atom, [H] | 501.9 |
| C-C | CO[C]=O + COC(=O)c1n[c]cs1 | 449.8 |
| C-C | COC(=O)c1cs[c]n1 + CO[C]=O | 434.0 |
| C-O | methoxy radical, C[O] + COC(=O)c1nc([C]=O)cs1 | 421.5 |
| C-O | COC(=O)c1csc([C]=O)n1 + methoxy radical, C[O] | 419.5 |
| C-H | [CH2]OC(=O)c1nc(C(=O)OC)cs1 + hydrogen atom, [H] | 416.6 |
| C-H | [CH2]OC(=O)c1csc(C(=O)OC)n1 + hydrogen atom, [H] | 415.4 |
| C-O | COC(=O)c1csc(C([O])=O)n1 + methyl radical, [CH3] | 376.0 |
| C-O | methyl radical, [CH3] + COC(=O)c1nc(C([O])=O)cs1 | 370.9 |

### COC(=O)c1csc(C(C)(C)C)n1

| bond | radicals formed | bond dissociation enthalpy (kJ/mol) |
| --- | --- | --- |
| C-H | COC(=O)c1[c]sc(C(C)(C)C)n1 + hydrogen atom, [H] | 498.8 |
| C-C | CO[C]=O + CC(C)(C)c1n[c]cs1 | 448.9 |
| C-C | COC(=O)c1cs[c]n1 + tert-butyl radical, C[C](C)C | 426.7 |
| C-H | [CH2]C(C)(C)c1nc(C(=O)OC)cs1 + hydrogen atom, [H] | 426.6 |
| C-O | methoxy radical, C[O] + CC(C)(C)c1nc([C]=O)cs1 | 419.0 |
| C-H | [CH2]OC(=O)c1csc(C(C)(C)C)n1 + hydrogen atom, [H] | 414.4 |
| C-O | methyl radical, [CH3] + CC(C)(C)c1nc(C([O])=O)cs1 | 365.4 |
| C-C | COC(=O)c1csc([C](C)C)n1 + methyl radical, [CH3] | 311.1 |

### COC(=O)c1csc(C(C)=O)n1

| bond | radicals formed | bond dissociation enthalpy (kJ/mol) |
| --- | --- | --- |
| C-H | COC(=O)c1[c]sc(C(C)=O)n1 + hydrogen atom, [H] | 500.6 |
| C-C | CO[C]=O + CC(=O)c1n[c]cs1 | 450.5 |
| C-O | methoxy radical, C[O] + CC(=O)c1nc([C]=O)cs1 | 421.8 |
| C-H | [CH2]OC(=O)c1csc(C(C)=O)n1 + hydrogen atom, [H] | 415.7 |
| C-C | COC(=O)c1cs[c]n1 + acetyl radical, C[C]=O | 412.4 |
| C-H | [CH2]C(=O)c1nc(C(=O)OC)cs1 + hydrogen atom, [H] | 400.9 |
| C-C | COC(=O)c1csc([C]=O)n1 + methyl radical, [CH3] | 374.3 |
| C-O | methyl radical, [CH3] + CC(=O)c1nc(C([O])=O)cs1 | 371.1 |

### COC(=O)c1csc(C(N)=O)n1

| bond | radicals formed | bond dissociation enthalpy (kJ/mol) |
| --- | --- | --- |
| C-H | COC(=O)c1[c]sc(C(N)=O)n1 + hydrogen atom, [H] | 501.0 |
| N-H | COC(=O)c1csc(C([NH])=O)n1 + hydrogen atom, [H] | 487.9 |
| C-C | CO[C]=O + NC(=O)c1n[c]cs1 | 451.8 |
| C-N | COC(=O)c1csc([C]=O)n1 + amino radical, [NH2] | 437.2 |
| C-C | COC(=O)c1cs[c]n1 + N[C]=O | 432.0 |
| C-O | methoxy radical, C[O] + NC(=O)c1nc([C]=O)cs1 | 421.8 |
| C-H | [CH2]OC(=O)c1csc(C(N)=O)n1 + hydrogen atom, [H] | 415.7 |
| C-O | methyl radical, [CH3] + NC(=O)c1nc(C([O])=O)cs1 | 370.9 |

### COC(=O)c1csc(C)n1

| bond | radicals formed | bond dissociation enthalpy (kJ/mol) |
| --- | --- | --- |
| C-H | COC(=O)c1[c]sc(C)n1 + hydrogen atom, [H] | 500.6 |
| C-C | CO[C]=O + Cc1n[c]cs1 | 450.8 |
| C-C | COC(=O)c1cs[c]n1 + methyl radical, [CH3] | 439.1 |
| C-O | methoxy radical, C[O] + Cc1nc([C]=O)cs1 | 419.3 |
| C-H | [CH2]OC(=O)c1csc(C)n1 + hydrogen atom, [H] | 414.5 |
| C-H | [CH2]c1nc(C(=O)OC)cs1 + hydrogen atom, [H] | 375.6 |
| C-O | methyl radical, [CH3] + Cc1nc(C([O])=O)cs1 | 367.3 |

### COC(=O)c1csc(C2CC2)n1

| bond | radicals formed | bond dissociation enthalpy (kJ/mol) |
| --- | --- | --- |
| C-H | COC(=O)c1[c]sc(C2CC2)n1 + hydrogen atom, [H] | 500.8 |
| C-C | COC(=O)c1cs[c]n1 + [CH]1CC1 | 482.7 |
| C-H | COC(=O)c1csc(C2[CH]C2)n1 + hydrogen atom, [H] | 456.2 |
| C-C | CO[C]=O + [c]1csc(C2CC2)n1 | 450.6 |
| C-O | methoxy radical, C[O] + O=[C]c1csc(C2CC2)n1 | 419.5 |
| C-H | COC(=O)c1csc([C]2CC2)n1 + hydrogen atom, [H] | 415.9 |
| C-H | [CH2]OC(=O)c1csc(C2CC2)n1 + hydrogen atom, [H] | 414.5 |
| C-O | methyl radical, [CH3] + [O]C(=O)c1csc(C2CC2)n1 | 366.9 |